## Bond lengths and angles (computed, isolated molecules, atoms numbered as in the SMILES, hydrogens last)

### NC(=O)c1cc(CCc2nnc[nH]2)cs1

bond	length (Å)
N1-C2	1.361
C2=O3	1.218
C2-C4	1.480
C4:C5	1.368
C5:C6	1.423
C6-C7	1.500
C7-C8	1.545
C8-C9	1.490
C9:N10	1.308
N10:N11	1.386
N11:C12	1.306
C12:N13	1.359
C6:C14	1.371
C14:S15	1.711
S15:C4	1.716
N13:C9	1.363

angle	value (degrees)
N1-C2-O3	123.2
N1-C2-C4	115.0
O3-C2-C4	121.8
C2-C4-C5	129.2
C2-C4-S15	119.2
C5-C4-S15	111.6
C4-C5-C6	113.1
C5-C6-C7	122.5
C5-C6-C14	111.1
C7-C6-C14	126.1
C6-C7-C8	111.2
C7-C8-C9	110.6
C8-C9-N10	126.1
C8-C9-N13	123.7

### NN[C@@H]1C[C@@](NS(=O)(=O)c2ccccc2)(N(O)C(N)=O)[C@H](F)N1

bond	length (Å)
N1-N2	1.425
N2-C3	1.456
C3-C4	1.545
C4-C5	1.541
C5-N6	1.460
N6-S7	1.634
S7=O8	1.425
S7=O9	1.434
S7-C10	1.758
C10:C11	1.390
C11:C12	1.390
C12:C13	1.391
C13:C14	1.393
C14:C15	1.388
C5-N16	1.454
N16-O17	1.408
N16-C18	1.403
C18-N19	1.354
C18=O20	1.216
C5-C21	1.538
C21-F22	1.432
C21-N23	1.391
N23-C3	1.456
C15:C10	1.393

angle	value (degrees)
N1-N2-C3	113.4
N2-C3-C4	115.3
N2-C3-N23	110.0
C4-C3-N23	103.0
C3-C4-C5	105.3
C4-C5-N6	114.4
C4-C5-N16	114.7
C4-C5-C21	100.9
N6-C5-N16	106.6
N6-C5-C21	109.2
N16-C5-C21	111.0
C5-N6-S7	124.8
N6-S7-O8	104.7
N6-S7-O9	107.9

### NN[C@@H]1C[C@](NS(=O)(=O)c2ccccc2)(N(O)C(N)=O)[C@@H](F)N1

bond	length (Å)
N1-N2	1.427
N2-C3	1.457
C3-C4	1.538
C4-C5	1.528
C5-N6	1.455
N6-S7	1.627
S7=O8	1.444
S7=O9	1.425
S7-C10	1.758
C10:C11	1.389
C11:C12	1.391
C12:C13	1.390
C13:C14	1.393
C14:C15	1.387
C5-N16	1.470
N16-O17	1.406
N16-C18	1.394
C18-N19	1.350
C18=O20	1.222
C5-C21	1.549
C21-F22	1.411
C21-N23	1.396
N23-C3	1.447
C15:C10	1.393

angle	value (degrees)
N1-N2-C3	109.9
N2-C3-C4	116.6
N2-C3-N23	107.5
C4-C3-N23	102.6
C3-C4-C5	104.2
C4-C5-N6	114.2
C4-C5-N16	110.8
C4-C5-C21	99.4
N6-C5-N16	113.0
N6-C5-C21	110.3
N16-C5-C21	108.3
C5-N6-S7	121.7
N6-S7-O8	110.5
N6-S7-O9	105.9

### NN[C@@H]1C[C@](NS(=O)(=O)c2ccccc2)(N(O)C(N)=O)[C@H](F)N1

bond	length (Å)
N1-N2	1.423
N2-C3	1.450
C3-C4	1.530
C4-C5	1.527
C5-N6	1.470
N6-S7	1.632
S7=O8	1.425
S7=O9	1.441
S7-C10	1.760
C10:C11	1.393
C11:C12	1.387
C12:C13	1.394
C13:C14	1.389
C14:C15	1.392
C5-N16	1.450
N16-O17	1.399
N16-C18	1.383
C18-N19	1.353
C18=O20	1.224
C5-C21	1.549
C21-F22	1.411
C21-N23	1.394
N23-C3	1.460
C15:C10	1.388

angle	value (degrees)
N1-N2-C3	116.0
N2-C3-C4	111.7
N2-C3-N23	116.8
C4-C3-N23	102.3
C3-C4-C5	105.6
C4-C5-N6	113.1
C4-C5-N16	111.4
C4-C5-C21	100.7
N6-C5-N16	113.1
N6-C5-C21	105.2
N16-C5-C21	112.5
C5-N6-S7	122.1
N6-S7-O8	105.7
N6-S7-O9	110.6